# Tautomeric equilibria, computed (gas phase, 298.15 K, from a machine-learned potential, ±0.02 eV)

tautomer A: tautomer B, ΔH (A to B) (eV), ΔG (A to B) (eV), B at equilibrium (%)
Oc1cccc(-c2ccccc2)c1O: O=C1C(c2ccccc2)=CC=CC1O, 1.028, 1.014, <1
Oc1cccc(-c2ccccc2)c1O: O=C1C=CC=C(c2ccccc2)C1O, 0.984, 0.978, <1
NC(=O)N1CCC(C=O)CC1=O: NC(=O)N1CCC(=CO)CC1=O, 0.249, 0.256, <1
NC(=O)N1CCC(C=O)CC1=O: NC(=O)N1CCC(=CO)C=C1O, 0.956, 0.984, <1
NC(=O)N1CCC(C=O)CC1=O: N=C(O)N1CCC(C=O)C=C1O, 1.552, 1.558, <1
NC(=O)N1CCC(C=O)CC1=O: N=C(O)N1CCC(C=O)CC1=O, 0.580, 0.599, <1
COC(=O)CC(=O)C=C[N+](=O)[O-]: COC(O)=CC(=O)C=C=[N+]([O-])O, 1.844, 1.890, <1
COC(=O)CC(=O)C=C[N+](=O)[O-]: COC(O)=CC(=O)C=C[N+](=O)[O-], 0.205, 0.266, <1
COC(=O)CC(=O)C=C[N+](=O)[O-]: COC(=O)CC(=O)C=C=[N+]([O-])O, 1.428, 1.463, <1
COC(=O)CC(=O)C=C[N+](=O)[O-]: COC(=O)C=C(O)C=C=[N+]([O-])O, 1.442, 1.459, <1
CS(=O)(=O)C1CC([N+](=O)[O-])C(=O)O1: CS(=O)(=O)C1CC(=[N+]([O-])O)C(=O)O1, 0.257, 0.286, <1
CS(=O)(=O)C1CC([N+](=O)[O-])C(=O)O1: CS(=O)(=O)C1CC([N+](=O)[O-])=C(O)O1, 0.516, 0.542, <1
ONc1ccco1: O=NC1CC=CO1, 0.762, 0.773, <1
ONc1ccco1: ON=C1CC=CO1, -0.083, -0.071, 94
C=Cc1c[nH]c2cc(C(=O)O)ccc12: C=CC1=C2C=CC(C(=O)O)C=C2N=C1, 1.514, 1.506, <1
C=Cc1c[nH]c2cc(C(=O)O)ccc12: C=CC1=c2ccc(=C(O)O)cc2N=C1, 1.785, 1.781, <1
C=Cc1c[nH]c2cc(C(=O)O)ccc12: C=CC1C=Nc2cc(C(=O)O)ccc21, 0.617, 0.615, <1
CSc1nc(F)c[nH]1: CSc1ncc(F)[nH]1, 0.201, 0.198, <1
CN(C=CN)CCC(=O)O: CN(C=CN)CC=C(O)O, 0.986, 1.004, <1
CN(C=CN)CCC(=O)O: CN(CC=N)CCC(=O)O, 0.124, 0.089, 3
CN(C=CN)CCC(=O)O: CN(CC=N)CC=C(O)O, 0.953, 0.940, <1
COC(=O)c1cc(C#N)[nH]n1: COC(O)=C1C=C(C#N)N=N1, 1.149, 1.162, <1
COC(=O)c1cc(C#N)[nH]n1: COC(=O)c1cc(C#N)n[nH]1, -0.144, -0.143, >99
COC(=O)c1cc(C#N)[nH]n1: COC(=O)C1C=C(C#N)N=N1, 1.346, 1.329, <1
CC(=O)C1CCCCC1F: C=C(O)C1CCCCC1F, 0.517, 0.552, <1
CC(=O)C1CCCCC1F: CC(O)=C1CCCCC1F, 0.507, 0.500, <1